**Enthalpies of homolysis, computed (gas phase, 298.15 K, from a machine-learned potential, ±2 kJ/mol)**

C=CC1CC(CO)C(=O)O1

bond,radicals formed,enthalpy of homolysis (kJ/mol)
C-H,C=C[C]1CC(CO)C(=O)O1 + [H] (hydrogen atom),346
C-C,C=CC1C[CH]C(=O)O1 + [CH2]O,352
C-H,C=CC1C[C](CO)C(=O)O1 + [H] (hydrogen atom),392
C-H,C=CC1CC([CH]O)C(=O)O1 + [H] (hydrogen atom),395
C-O,[CH2]C1CC(C=C)OC1=O + [OH] (hydroxyl radical),405
C-C,[CH]=C (vinyl radical) + O=C1O[CH]CC1CO,418
C-H,C=CC1[CH]C(CO)C(=O)O1 + [H] (hydrogen atom),419
O-H,C=CC1CC(C[O])C(=O)O1 + [H] (hydrogen atom),449
C-H,C=[C]C1CC(CO)C(=O)O1 + [H] (hydrogen atom),458
C-H,[CH]=CC1CC(CO)C(=O)O1 + [H] (hydrogen atom),467

CC(=O)CN[N+](=O)[O-]

bond,radicals formed,enthalpy of homolysis (kJ/mol)
N-N,CC(=O)C[NH] + O=[N+][O-],210
C-C,C[C]=O (acetyl radical) + [CH2]N[N+](=O)[O-],325
C-H,CC(=O)[CH]N[N+](=O)[O-] + [H] (hydrogen atom),350
C-N,[CH2]C(C)=O + [NH][N+](=O)[O-],356
C-C,[CH3] (methyl radical) + O=[C]CN[N+](=O)[O-],364
C-H,[CH2]C(=O)CN[N+](=O)[O-] + [H] (hydrogen atom),404
N-H,CC(=O)C[N][N+](=O)[O-] + [H] (hydrogen atom),431